## Computed electron affinities of radicals (isolated molecules, 298.15 K, machine-learned potential, ±2 kJ/mol)

radical	anion	electron affinity (kJ/mol)
C=Cc1ncccc1[O]	C=Cc1ncccc1[O-]	248.9
[CH2]C(=O)c1ccccn1	[CH2-]C(=O)c1ccccn1	194.7